Geometry and vibrations, calculated (isolated molecules, Å, at the energy minimum)

COc1ccc([C@@H](C#N)CN(C)C)cc1, C12H16N2O

31
COc1ccc([C@@H](C#N)CN(C)C)cc1 C12H16N2O
C -2.0603 1.9463 -4.5771
C 1.3776 1.4230 1.5279
N 0.7406 -1.0463 2.9838
H -0.1552 -1.5743 1.1296
C 1.7175 -2.1092 2.8328
H -0.9808 -0.6206 4.0852
H 0.0362 -1.1990 -3.4959
C -0.0478 -0.4378 -2.7337
H 1.1214 -1.4869 -1.2911
H -0.8383 -2.3300 3.6178
H -2.4111 1.8103 -5.5942
N 1.5810 2.4335 2.0518
H -0.7633 -0.1088 1.9049
H -0.3573 2.3398 -0.0788
C -0.2783 -1.4388 3.9413
C 1.0710 0.1660 0.8386
H 2.1666 -2.3273 3.7995
H 0.1913 -1.6606 4.8977
C 0.4494 0.4056 -0.5207
H 2.5156 -1.8059 2.1582
H -2.9151 2.0702 -3.9102
H 1.2649 -3.0343 2.4417
O -1.3280 0.7785 -4.2579
H -1.4398 2.6241 -2.2532
H 2.0152 -0.3632 0.7002
C -0.7761 0.7197 -3.0186
C -0.8893 1.7176 -2.0567
H -1.4280 2.8340 -4.5251
C -0.2750 1.5509 -0.8149
C 0.1404 -0.6891 1.7156
C 0.5549 -0.5874 -1.4989

Vibrational wavenumbers, cm⁻¹: 26, 30, 51, 71, 100, 113, 169, 182, 224, 241, 257, 261, 272, 330, 348, 396, 410, 422, 423, 464, 506, 542, 587, 598, 644, 734, 787, 829, 834, 840, 870, 902, 956, 977, 1031, 1046, 1062, 1070, 1082, 1091, 1123, 1131, 1176, 1183, 1200, 1203, 1214, 1218, 1286, 1292, 1308, 1315, 1340, 1342, 1372, 1400, 1446, 1456, 1472, 1480, 1494, 1496, 1506, 1507, 1509, 1518, 1518, 1556, 1631, 1666, 2294, 2938, 2939, 2946, 3023, 3063, 3083, 3085, 3088, 3092, 3130, 3132, 3161, 3168, 3184, 3207, 3222
Zero-point energy: 7.122 eV
Entropy at 298.15 K (vibrations below 60 cm^-1 counted as 60): 519.2 J/(mol K)
Rotational constants (GHz): 1.317, 0.267, 0.245

COCC#CCS(C)(=O)=O, C6H10O3S

20
COCC#CCS(C)(=O)=O C6H10O3S
H -1.3337 1.4346 -2.5143
O -0.2360 -2.6793 0.4185
C 0.8013 -2.5005 -0.5312
C 0.1306 2.0045 0.8704
H -0.7436 -2.3288 2.3316
H -2.1776 1.9314 -1.0217
H 1.0018 -2.3759 2.0450
H 1.0387 2.5158 1.1917
H 1.7469 -2.8954 -0.1489
O 1.2625 1.3820 -1.4140
O 0.0806 3.5590 -1.2082
C 0.1007 0.6112 1.2737
C -1.3343 1.3807 -1.4281
H 0.5117 -3.0568 -1.4171
C 0.0688 -0.5739 1.4936
H -1.3303 0.3467 -1.0946
S 0.1659 2.1585 -0.9199
H 0.9358 -1.4470 -0.7868
C 0.0427 -2.0357 1.6396
H -0.7325 2.5689 1.2207

Vibrational wavenumbers, cm⁻¹: 33, 40, 54, 118, 155, 190, 210, 246, 271, 292, 342, 359, 371, 408, 466, 517, 595, 697, 777, 796, 902, 939, 975, 989, 1033, 1142, 1159, 1166, 1187, 1198, 1223, 1278, 1315, 1353, 1385, 1392, 1448, 1461, 1466, 1480, 1494, 1502, 1523, 2316, 3007, 3009, 3062, 3066, 3075, 3111, 3124, 3150, 3169, 3177
Zero-point energy: 4.290 eV
Entropy at 298.15 K (vibrations below 60 cm^-1 counted as 60): 450.8 J/(mol K)
Rotational constants (GHz): 2.311, 0.599, 0.546

N#CN1[C@@](/C(=N/c2nonc2Cl)OC(F)(F)F)([N+](=O)[O-])[C@]1(O)C#N, C8HClF3N7O5

25
N#CN1[C@@](/C(=N/c2nonc2Cl)OC(F)(F)F)([N+](=O)[O-])[C@]1(O)C#N C8HClF3N7O5
N -0.1903 -0.0982 -1.3842
N 1.7347 2.7417 -1.0380
C 0.2125 -0.9129 -2.4312
O 0.8905 -1.3733 0.2246
C 0.0317 2.0760 0.8222
C 0.4829 -0.4542 -3.7525
H -1.4562 2.7622 1.7800
N 0.2042 1.3472 4.2548
O -2.3452 -0.6137 0.8575
F 1.4804 -3.0541 1.4359
C 0.4614 -2.2843 1.1546
C 0.9784 2.4699 -0.2088
C 0.0614 -0.3666 -0.1801
O -0.7549 3.1011 1.1982
F -0.5364 -3.0090 0.6927
N 0.5863 1.1062 1.7870
N 0.7686 -1.4712 -4.5089
C -0.4041 0.6214 0.8466
Cl 0.4723 1.1406 -4.2994
F 0.0486 -1.6809 2.2720
O -2.2658 1.1385 2.1412
N -1.7955 0.3609 1.3196
C 0.3434 1.2315 3.1107
N 0.3293 -2.2136 -2.4111
O 0.6615 -2.5652 -3.6834

Vibrational wavenumbers, cm⁻¹: 15, 29, 40, 54, 58, 65, 90, 99, 108, 116, 130, 134, 158, 188, 201, 218, 256, 260, 301, 334, 377, 390, 411, 428, 447, 461, 486, 495, 521, 550, 567, 580, 596, 616, 618, 641, 657, 709, 725, 731, 767, 770, 806, 835, 887, 893, 927, 947, 991, 1044, 1074, 1111, 1188, 1201, 1246, 1257, 1295, 1330, 1349, 1397, 1424, 1455, 1488, 1563, 1632, 1752, 2293, 2314, 3635
Zero-point energy: 3.269 eV
Entropy at 298.15 K (vibrations below 60 cm^-1 counted as 60): 641.0 J/(mol K)
Rotational constants (GHz): 0.330, 0.192, 0.144

N#CN1[C@@](O)(C#N)[C@@]1(/C(=N\c1nonc1Cl)OC(F)(F)F)[N+](=O)[O-], C8HClF3N7O5

25
N#CN1[C@@](O)(C#N)[C@@]1(/C(=N\c1nonc1Cl)OC(F)(F)F)[N+](=O)[O-] C8HClF3N7O5
C 0.6134 -1.8412 -2.5621
F 0.0068 -2.0326 3.7886
O 1.3746 2.9452 0.5653
N 0.5821 -1.3552 -0.1145
N 1.4136 1.7457 0.7174
Cl -0.0039 -3.4105 -2.5715
O -1.6713 0.5232 -0.9648
F 1.4403 -2.5496 2.2785
C 0.2325 -2.0737 2.4962
O 1.4038 0.0219 -3.2004
N -2.9021 0.6154 2.2897
N -1.0185 1.7304 1.0592
N 0.9662 -1.2034 -3.6378
N 1.3082 0.1328 -1.8436
C -0.9091 1.5035 -0.3994
F -0.6588 -2.8521 1.9203
C -0.7314 2.6954 -1.2075
N -0.6950 3.5981 -1.9280
C 0.3026 -0.4806 0.7475
C 0.1232 0.9962 0.5440
C 0.8173 -1.0032 -1.4287
O 0.1182 -0.7633 2.0545
C -2.0114 1.0926 1.7236
O 2.3774 1.0584 0.9993
H -2.4786 0.9067 -1.3259

Vibrational wavenumbers, cm⁻¹: 16, 30, 38, 58, 62, 68, 76, 103, 107, 125, 130, 146, 163, 180, 190, 228, 240, 259, 278, 298, 323, 366, 391, 413, 422, 440, 461, 487, 499, 526, 566, 574, 604, 614, 621, 635, 662, 688, 712, 734, 748, 763, 817, 864, 899, 905, 928, 953, 989, 1046, 1087, 1154, 1183, 1215, 1256, 1285, 1291, 1318, 1342, 1366, 1431, 1472, 1502, 1570, 1650, 1751, 2294, 2304, 3792
Zero-point energy: 3.267 eV
Entropy at 298.15 K (vibrations below 60 cm^-1 counted as 60): 644.9 J/(mol K)
Rotational constants (GHz): 0.256, 0.242, 0.165

CS(=O)(=O)COC(=O)NCCl, C4H8ClNO4S

19
CS(=O)(=O)COC(=O)NCCl C4H8ClNO4S
O -0.2937 1.4732 0.5230
O 0.8797 -0.4211 0.9635
H -1.0618 -0.5407 -1.2984
H -2.4547 -0.1813 -0.2284
O -2.2741 -2.5173 1.3481
H 2.5419 0.4804 -0.3458
C -1.8691 -0.9609 -0.7051
C -0.2535 -0.9619 1.6099
C 1.8314 2.3176 -1.0567
N 1.8644 1.2054 -0.1793
O -0.2992 -2.9407 -0.1084
H -2.4973 -1.5999 -1.3223
H -0.9082 -0.1860 1.9973
H 1.1674 3.0735 -0.6578
C 0.7120 0.8169 0.4383
H 2.8299 2.7054 -1.2122
H 0.0946 -1.6226 2.3998
S -1.2048 -2.0329 0.5265
Cl 1.1952 1.8929 -2.6920

Vibrational wavenumbers, cm⁻¹: 28, 33, 69, 88, 105, 201, 214, 229, 268, 296, 345, 361, 422, 457, 511, 568, 582, 686, 699, 706, 790, 795, 879, 954, 970, 1008, 1045, 1084, 1179, 1204, 1252, 1282, 1291, 1342, 1351, 1365, 1391, 1444, 1452, 1463, 1486, 1552, 1815, 3064, 3096, 3133, 3168, 3174, 3185, 3208, 3629
Zero-point energy: 3.777 eV
Entropy at 298.15 K (vibrations below 60 cm^-1 counted as 60): 461.8 J/(mol K)
Rotational constants (GHz): 1.681, 0.421, 0.388